Calculated bond dissociation enthalpies (isolated molecules, 298.15 K, machine-learned potential, ±0.6 kcal/mol)

C#CC1CCC(S(C)(=O)=O)C(O)C1:

bond,radicals formed,bond dissociation enthalpy (kcal/mol)
C-S,C#CC1CCC([S](=O)=O)C(O)C1 + [CH3],72.0
C-S,C#CC1CC[CH]C(O)C1 + C[S](=O)=O,74.5
C-H,C#C[C]1CCC(S(C)(=O)=O)C(O)C1 + [H],87.9
C-H,C#CC1CCC(S(C)(=O)=O)[C](O)C1 + [H],92.0
C-O,C#CC1C[CH]C(S(C)(=O)=O)CC1 + [OH],97.4
C-H,C#CC1CC[C](S(C)(=O)=O)C(O)C1 + [H],98.6
C-H,C#CC1C[CH]C(S(C)(=O)=O)C(O)C1 + [H],99.3
C-H,C#CC1[CH]CC(S(C)(=O)=O)C(O)C1 + [H],100.3
C-H,C#CC1[CH]C(O)C(S(C)(=O)=O)CC1 + [H],101.6
C-H,C#CC1CCC(S([CH2])(=O)=O)C(O)C1 + [H],105.2
O-H,C#CC1CCC(S(C)(=O)=O)C([O])C1 + [H],108.5
C-C,[C]#C + CS(=O)(=O)C1CC[CH]CC1O,124.5
C-H,[C]#CC1CCC(S(C)(=O)=O)C(O)C1 + [H],133.3

C#CC1CCC(c2ccccc2)C(C(=O)O)C1:

bond,radicals formed,bond dissociation enthalpy (kcal/mol)
C-H,C#C[C]1CCC(c2ccccc2)C(C(=O)O)C1 + [H],87.5
C-H,C#CC1CC[C](c2ccccc2)C(C(=O)O)C1 + [H],91.0
C-C,C#CC1C[CH]C(c2ccccc2)CC1 + O=[C]O,91.9
C-H,C#CC1CCC(c2ccccc2)[C](C(=O)O)C1 + [H],94.2
C-H,C#CC1C[CH]C(c2ccccc2)C(C(=O)O)C1 + [H],99.2
C-H,C#CC1[CH]CC(c2ccccc2)C(C(=O)O)C1 + [H],101.2
C-H,C#CC1[CH]C(C(=O)O)C(c2ccccc2)CC1 + [H],101.3
C-C,C#CC1CC[CH]C(C(=O)O)C1 + [c]1ccccc1,102.8
O-H,C#CC1CCC(c2ccccc2)C(C([O])=O)C1 + [H],109.5
C-O,C#CC1CCC(c2ccccc2)C([C]=O)C1 + [OH],110.0
C-H,C#CC1CCC(c2[c]cccc2)C(C(=O)O)C1 + [H],112.0
C-H,C#CC1CCC(c2c[c]ccc2)C(C(=O)O)C1 + [H],112.5
C-H,C#CC1CCC(c2cc[c]cc2)C(C(=O)O)C1 + [H],112.9
C-C,[C]#C + O=C(O)C1C[CH]CCC1c1ccccc1,124.5
C-H,[C]#CC1CCC(c2ccccc2)C(C(=O)O)C1 + [H],132.9

C=CC1CC(C)CCC1C(C)=O:

bond,radicals formed,bond dissociation enthalpy (kcal/mol)
C-C,C=CC1[CH]CCC(C)C1 + C[C]=O,83.0
C-C,C=CC1CC(C)CCC1[C]=O + [CH3],84.7
C-H,C=C[C]1CC(C)CCC1C(C)=O + [H],85.5
C-C,C=CC1C[CH]CCC1C(C)=O + [CH3],89.6
C-H,C=CC1CC(C)CC[C]1C(C)=O + [H],90.5
C-H,[CH2]C(=O)C1CCC(C)CC1C=C + [H],96.9
C-H,C=CC1C[C](C)CCC1C(C)=O + [H],97.5
C-H,C=CC1CC(C)[CH]CC1C(C)=O + [H],99.2
C-H,C=CC1CC(C)C[CH]C1C(C)=O + [H],99.5
C-C,[CH]=C + CC(=O)C1[CH]CC(C)CC1,100.7
C-H,C=CC1[CH]C(C)CCC1C(C)=O + [H],101.0
C-H,[CH2]C1CCC(C(C)=O)C(C=C)C1 + [H],101.8
C-H,C=[C]C1CC(C)CCC1C(C)=O + [H],107.9
C-H,[CH]=CC1CC(C)CCC1C(C)=O + [H],111.1

C=CC1CC(N(C)C)CCC1C(C)=O:

bond,radicals formed,bond dissociation enthalpy (kcal/mol)
C-N,C=CC1CC([N]C)CCC1C(C)=O + [CH3],77.0
C-N,C=CC1C[CH]CCC1C(C)=O + C[N]C,77.6
C-C,C=CC1[CH]CCC(N(C)C)C1 + C[C]=O,83.1
C-C,C=CC1CC(N(C)C)CCC1[C]=O + [CH3],84.5
C-H,C=C[C]1CC(N(C)C)CCC1C(C)=O + [H],84.8
C-H,C=CC1CC(N(C)C)CC[C]1C(C)=O + [H],90.3
C-H,[CH2]N(C)C1CCC(C(C)=O)C(C=C)C1 + [H],91.2
C-H,C=CC1C[C](N(C)C)CCC1C(C)=O + [H],92.6
C-H,[CH2]C(=O)C1CCC(N(C)C)CC1C=C + [H],98.3
C-H,C=CC1CC(N(C)C)[CH]CC1C(C)=O + [H],99.0
C-H,C=CC1[CH]C(N(C)C)CCC1C(C)=O + [H],99.1
C-H,C=CC1CC(N(C)C)C[CH]C1C(C)=O + [H],99.2
C-C,[CH]=C + CC(=O)C1[CH]CC(N(C)C)CC1,99.9
C-H,C=[C]C1CC(N(C)C)CCC1C(C)=O + [H],107.7
C-H,[CH]=CC1CC(N(C)C)CCC1C(C)=O + [H],111.3

C=CC1CCC(Br)C(C=O)C1:

bond,radicals formed,bond dissociation enthalpy (kcal/mol)
C-Br,C=CC1CC[CH]C(C=O)C1 + [Br],71.4
C-C,C=CC1C[CH]C(Br)CC1 + [CH]=O,78.6
C-H,C=C[C]1CCC(Br)C(C=O)C1 + [H],83.9
C-H,C=CC1CCC(Br)[C](C=O)C1 + [H],86.3
C-H,C=CC1CCC(Br)C([C]=O)C1 + [H],89.5
C-H,C=CC1C[CH]C(Br)C(C=O)C1 + [H],96.3
C-H,C=CC1CC[C](Br)C(C=O)C1 + [H],97.3
C-C,[CH]=C + O=CC1C[CH]CCC1Br,99.9
C-H,C=CC1[CH]C(C=O)C(Br)CC1 + [H],99.9
C-H,C=CC1[CH]CC(Br)C(C=O)C1 + [H],100.1
C-H,C=[C]C1CCC(Br)C(C=O)C1 + [H],108.4
C-H,[CH]=CC1CCC(Br)C(C=O)C1 + [H],111.5

C=CC1CCC(C(=O)O)C(C(=O)O)C1:

bond,radicals formed,bond dissociation enthalpy (kcal/mol)
C-H,C=C[C]1CCC(C(=O)O)C(C(=O)O)C1 + [H],83.7
C-C,C=CC1C[CH]C(C(=O)O)CC1 + O=[C]O,92.6
C-H,C=CC1CC[C](C(=O)O)C(C(=O)O)C1 + [H],92.9
C-H,C=CC1CCC(C(=O)O)[C](C(=O)O)C1 + [H],92.9
C-C,C=CC1CC[CH]C(C(=O)O)C1 + O=[C]O,93.2
C-C,[CH]=C + O=C(O)C1C[CH]CCC1C(=O)O,99.7
C-H,C=CC1C[CH]C(C(=O)O)C(C(=O)O)C1 + [H],99.9
C-H,C=CC1[CH]C(C(=O)O)C(C(=O)O)CC1 + [H],100.4
C-H,C=CC1[CH]CC(C(=O)O)C(C(=O)O)C1 + [H],100.7
C-H,C=[C]C1CCC(C(=O)O)C(C(=O)O)C1 + [H],107.8
O-H,C=CC1CCC(C([O])=O)C(C(=O)O)C1 + [H],109.9
C-O,C=CC1CCC(C(=O)O)C([C]=O)C1 + [OH],110.1
C-O,C=CC1CCC([C]=O)C(C(=O)O)C1 + [OH],110.1
O-H,C=CC1CCC(C(=O)O)C(C([O])=O)C1 + [H],110.3
C-H,[CH]=CC1CCC(C(=O)O)C(C(=O)O)C1 + [H],111.3

C=CC1CCC(C(C)(C)C)C(C)C1:

bond,radicals formed,bond dissociation enthalpy (kcal/mol)
C-C,C=CC1CC[CH]C(C)C1 + C[C](C)C,79.2
C-C,C=CC1CCC([C](C)C)C(C)C1 + [CH3],81.2
C-H,C=C[C]1CCC(C(C)(C)C)C(C)C1 + [H],83.0
C-C,C=CC1C[CH]C(C(C)(C)C)CC1 + [CH3],84.3
C-H,C=CC1CC[C](C(C)(C)C)C(C)C1 + [H],94.8
C-H,C=CC1CCC(C(C)(C)C)[C](C)C1 + [H],96.3
C-H,C=CC1C[CH]C(C(C)(C)C)C(C)C1 + [H],98.0
C-H,C=CC1[CH]CC(C(C)(C)C)C(C)C1 + [H],99.3
C-C,[CH]=C + CC1C[CH]CCC1C(C)(C)C,99.7
C-H,C=CC1[CH]C(C)C(C(C)(C)C)CC1 + [H],99.7
C-H,[CH2]C1CC(C=C)CCC1C(C)(C)C + [H],100.3
C-H,[CH2]C(C)(C)C1CCC(C=C)CC1C + [H],101.4
C-H,C=[C]C1CCC(C(C)(C)C)C(C)C1 + [H],107.8
C-H,[CH]=CC1CCC(C(C)(C)C)C(C)C1 + [H],111.3

C=CC1CCC(C(N)=O)C(Br)C1:

bond,radicals formed,bond dissociation enthalpy (kcal/mol)
C-Br,C=CC1C[CH]C(C(N)=O)CC1 + [Br],73.0
C-C,C=CC1CC[CH]C(Br)C1 + N[C]=O,83.6
C-H,C=C[C]1CCC(C(N)=O)C(Br)C1 + [H],84.1
C-H,C=CC1CC[C](C(N)=O)C(Br)C1 + [H],91.7
C-H,C=CC1CCC(C(N)=O)[C](Br)C1 + [H],98.0
C-H,C=CC1[CH]C(Br)C(C(N)=O)CC1 + [H],98.1
C-H,C=CC1[CH]CC(C(N)=O)C(Br)C1 + [H],99.7
C-H,C=CC1C[CH]C(C(N)=O)C(Br)C1 + [H],99.7
C-N,C=CC1CCC([C]=O)C(Br)C1 + [NH2],99.8
C-C,[CH]=C + NC(=O)C1CC[CH]CC1Br,100.1
C-H,C=[C]C1CCC(C(N)=O)C(Br)C1 + [H],108.1
C-H,[CH]=CC1CCC(C(N)=O)C(Br)C1 + [H],111.1
N-H,C=CC1CCC(C([NH])=O)C(Br)C1 + [H],112.5